Heats of reaction, calculated (gas phase, 298.15 K, machine-learned potential, ±3 kJ/mol)

reaction: reaction enthalpy (kJ/mol) | ΔG (kJ/mol)
- Brn1cccc1 + O[N+](=O)[O-] = O=[N+]([O-])c1ccn(Br)c1 + O: -124 | -120
- Brn1cccc1 + ClCl = Clc1cccn1Br + Cl: -108 | -108
- Brn1cccc1 + O[N+](=O)[O-] = O=[N+]([O-])c1cccn1Br + O: -103 | -98
- Brn1cccc1 + ClCl = Clc1ccn(Br)c1 + Cl: -111 | -112
- CC(=O)C1CC(Cc2ccccc2)CCC1=O + CO = COC(C)(O)C1CC(Cc2ccccc2)CCC1=O: -40 | 21
- CC(=O)C1CC(Cc2ccccc2)CCC1=O + C#N = CC(O)(C#N)C1CC(Cc2ccccc2)CCC1=O: -54 | -1
- CC(=O)C1CC(Cc2ccccc2)CCC1=O + NO = CC(=NO)C1CC(Cc2ccccc2)CCC1=O + O: -47 | -39
- CC(=O)C1CC(Cc2ccccc2)CCC1=O + O = CC(O)(O)C1CC(Cc2ccccc2)CCC1=O: -30 | 23
- CC(=O)OCCC1CCC1 + ClCl = CC(=O)OCCC1(Cl)CCC1 + Cl: -141 | -136
- CC(=O)OCCC1CCC1 + O = CC(=O)O + OCCC1CCC1: 20 | 13
- CC(=O)OCCC1CCC1 + [H][H] = CCC(C)CCOC(C)=O: -143 | -112
- CC(=O)OCCC1CCC1 + [H][H] = CCCCCCOC(C)=O: -141 | -112